## Conformers (computed, gas phase, atoms numbered as in the SMILES, hydrogens last, ±0.1 kcal/mol)

### CC(=O)N[C@H]1CC[C@@H](CO)C1

conformer: shape | energy above the lowest (kcal/mol)
- 1: C1-C2-N4-C5 -177°; C2-N4-C5-C6 80°; C7-C8-C9-O10 64°; C8-C9-O10-H24 -179°; hydrogen bond N4-H···O10 2.08 Å | 0.00
- 2: C1-C2-N4-C5 175°; C2-N4-C5-C6 165°; C7-C8-C9-O10 60°; C8-C9-O10-H24 67° | 2.43
- 3: C1-C2-N4-C5 179°; C2-N4-C5-C6 -65°; C7-C8-C9-O10 70°; C8-C9-O10-H24 -23°; hydrogen bond O10-H···O3 1.96 Å | 2.73
- 4: C1-C2-N4-C5 178°; C2-N4-C5-C6 161°; C7-C8-C9-O10 56°; C8-C9-O10-H24 -180° | 2.88
- 5: C1-C2-N4-C5 -178°; C2-N4-C5-C6 -57°; C7-C8-C9-O10 -179°; C8-C9-O10-H24 -178° | 3.65

### CC(=O)N[C@H]1CC[C@H](Cc2ccccc2)C1

- 1: C1-C2-N4-C5 180°; C2-N4-C5-C6 166°; C7-C8-C9-C10 64°; C8-C9-C10-C11 -97° | 0.00
- 2: C1-C2-N4-C5 -179°; C2-N4-C5-C6 166°; C7-C8-C9-C10 62°; C8-C9-C10-C11 -102° | 0.06
- 3: C1-C2-N4-C5 180°; C2-N4-C5-C6 167°; C7-C8-C9-C10 62°; C8-C9-C10-C11 -98° | 0.08
- 4: C1-C2-N4-C5 179°; C2-N4-C5-C6 165°; C7-C8-C9-C10 178°; C8-C9-C10-C11 -81° | 0.23
- 5: C1-C2-N4-C5 -178°; C2-N4-C5-C6 82°; C7-C8-C9-C10 61°; C8-C9-C10-C11 75° | 0.24

### CC(=O)N[C@H]1CC[C@@H](Cc2ccccc2)C1

- 1: C1-C2-N4-C5 178°; C2-N4-C5-C6 78°; C7-C8-C9-C10 63°; C8-C9-C10-C11 -88° | 0.00
- 2: C1-C2-N4-C5 175°; C2-N4-C5-C6 159°; C7-C8-C9-C10 64°; C8-C9-C10-C11 93° | 1.10
- 3: C1-C2-N4-C5 178°; C2-N4-C5-C6 161°; C7-C8-C9-C10 -62°; C8-C9-C10-C11 -76° | 2.10
- 4: C1-C2-N4-C5 -179°; C2-N4-C5-C6 -57°; C7-C8-C9-C10 -180°; C8-C9-C10-C11 -99° | 2.15
- 5: C1-C2-N4-C5 -178°; C2-N4-C5-C6 80°; C7-C8-C9-C10 -179°; C8-C9-C10-C11 -102° | 2.22

### CC(=O)N[C@H]1CC[C@H](N(C)C)C1

- 1: C1-C2-N4-C5 178°; C2-N4-C5-C6 -64°; C7-C8-N9-C10 -179° | 0.00
- 2: C1-C2-N4-C5 178°; C2-N4-C5-C6 168°; C7-C8-N9-C10 -177° | 0.11
- 3: C1-C2-N4-C5 178°; C2-N4-C5-C6 72°; C7-C8-N9-C10 60° | 0.43
- 4: C1-C2-N4-C5 179°; C2-N4-C5-C6 163°; C7-C8-N9-C10 165° | 0.86
- 5: C1-C2-N4-C5 -180°; C2-N4-C5-C6 76°; C7-C8-N9-C10 57° | 1.37

### CC(=O)N[C@H]1CC[C@H](O)C1

- 1: C1-C2-N4-C5 -177°; C2-N4-C5-C6 -58°; C7-C8-O9-H21 60° | 0.00
- 2: C1-C2-N4-C5 -180°; C2-N4-C5-C6 -57°; C7-C8-O9-H21 -177° | 0.40
- 3: C1-C2-N4-C5 -179°; C2-N4-C5-C6 174°; C7-C8-O9-H21 -169° | 0.98
- 4: C1-C2-N4-C5 177°; C2-N4-C5-C6 -65°; C7-C8-O9-H21 169° | 1.37
- 5: C1-C2-N4-C5 -178°; C2-N4-C5-C6 -65°; C7-C8-O9-H21 76° | 1.41

### CC(=O)N[C@H]1CC[C@@H](O)C1

- 1: C1-C2-N4-C5 179°; C2-N4-C5-C6 -63°; C7-C8-O9-H21 81°; hydrogen bond O9-H···O3 1.86 Å | 0.00
- 2: C1-C2-N4-C5 -177°; C2-N4-C5-C6 80°; C7-C8-O9-H21 -61°; hydrogen bond N4-H···O9 2.18 Å | 1.58
- 3: C1-C2-N4-C5 -176°; C2-N4-C5-C6 83°; C7-C8-O9-H21 -61°; hydrogen bond N4-H···O9 2.16 Å | 1.63
- 4: C1-C2-N4-C5 -176°; C2-N4-C5-C6 92°; C7-C8-O9-H21 -61°; hydrogen bond N4-H···O9 2.22 Å | 1.63
- 5: C1-C2-N4-C5 173°; C2-N4-C5-C6 156°; C7-C8-O9-H21 176° | 2.33